Conformers, computed (isolated molecules, atoms numbered as in the SMILES, hydrogens last, ±0.4 kJ/mol)

O=C(Cc1ccc(C(F)(F)F)cc1)[C@H](O)S

conformer: shape, relative energy (kJ/mol)
- 1: O1-C2-C3-C4 55°; C2-C3-C4-C5 -72°; C6-C7-C8-F9 -44°; O1-C2-C14-O15 16°; C2-C14-O15-H24 -18°; hydrogen bond O15-H···O1 2.04 Å, 0.0
- 2: O1-C2-C3-C4 54°; C2-C3-C4-C5 104°; C6-C7-C8-F9 -161°; O1-C2-C14-O15 16°; C2-C14-O15-H24 -18°; hydrogen bond O15-H···O1 2.04 Å, 0.0
- 3: O1-C2-C3-C4 -122°; C2-C3-C4-C5 -109°; C6-C7-C8-F9 -30°; O1-C2-C14-O15 16°; C2-C14-O15-H24 -18°; hydrogen bond O15-H···O1 2.03 Å, 0.3

O=C(Cc1ccc(Cl)cc1)[C@H](O)[C@@H]1CO1

- 1: O1-C2-C3-C4 -108°; C2-C3-C4-C5 -120°; O1-C2-C11-O12 -173°; C2-C11-O12-H23 -86°; C2-C11-C13-C14 162°; hydrogen bond O12-H···O15 2.13 Å, 0.0
- 2: O1-C2-C3-C4 -129°; C2-C3-C4-C5 60°; O1-C2-C11-O12 -5°; C2-C11-O12-H23 2°; C2-C11-C13-C14 122°; hydrogen bond O12-H···O1 1.96 Å, 0.3
- 3: O1-C2-C3-C4 -125°; C2-C3-C4-C5 -104°; O1-C2-C11-O12 9°; C2-C11-O12-H23 -10°; C2-C11-C13-C14 22°; hydrogen bond O12-H···O1 1.98 Å, 1.3
- 4: O1-C2-C3-C4 -103°; C2-C3-C4-C5 -107°; O1-C2-C11-O12 -162°; C2-C11-O12-H23 -175°; C2-C11-C13-C14 -99°, 5.9

O=C(Cc1ccc(F)cc1)[C@H](O)Br

- 1: O1-C2-C3-C4 -134°; C2-C3-C4-C5 -105°; O1-C2-C11-O12 12°; C2-C11-O12-H21 -21°; hydrogen bond O12-H···O1 2.03 Å, 0.0
- 2: O1-C2-C3-C4 -128°; C2-C3-C4-C5 -104°; O1-C2-C11-O12 12°; C2-C11-O12-H21 -21°; hydrogen bond O12-H···O1 2.04 Å, 0.1
- 3: O1-C2-C3-C4 45°; C2-C3-C4-C5 -74°; O1-C2-C11-O12 13°; C2-C11-O12-H21 -22°; hydrogen bond O12-H···O1 2.05 Å, 3.7
- 4: O1-C2-C3-C4 38°; C2-C3-C4-C5 97°; O1-C2-C11-O12 14°; C2-C11-O12-H21 -22°; hydrogen bond O12-H···O1 2.05 Å, 3.9
- 5: O1-C2-C3-C4 30°; C2-C3-C4-C5 76°; O1-C2-C11-O12 15°; C2-C11-O12-H21 -22°; hydrogen bond O12-H···O1 2.05 Å, 4.6

O=C(Cc1ccc(F)cc1)[C@H](O)CCO

- 1: O1-C2-C3-C4 -98°; C2-C3-C4-C5 62°; O1-C2-C11-O12 172°; C2-C11-O12-H23 -89°; C2-C11-C13-C14 58°; hydrogen bond O12-H···O15 1.91 Å, 0.0
- 2: O1-C2-C3-C4 -122°; C2-C3-C4-C5 -116°; O1-C2-C11-O12 2°; C2-C11-O12-H23 -1°; C2-C11-C13-C14 173°; hydrogen bond O12-H···O1 1.96 Å; hydrogen bond O15-H···O12 1.99 Å, 2.8
- 3: O1-C2-C3-C4 84°; C2-C3-C4-C5 124°; O1-C2-C11-O12 -2°; C2-C11-O12-H23 8°; C2-C11-C13-C14 69°; hydrogen bond O12-H···O1 1.97 Å; hydrogen bond O15-H···O12 2.05 Å, 3.2
- 4: O1-C2-C3-C4 -95°; C2-C3-C4-C5 67°; O1-C2-C11-O12 9°; C2-C11-O12-H23 -8°; C2-C11-C13-C14 174°; hydrogen bond O12-H···O1 1.97 Å; hydrogen bond O15-H···O12 1.98 Å, 4.0
- 5: O1-C2-C3-C4 -102°; C2-C3-C4-C5 -109°; O1-C2-C11-O12 -165°; C2-C11-O12-H23 -162°; C2-C11-C13-C14 -174°; hydrogen bond O12-H···O15 1.94 Å, 7.1

O=C(Cc1ccc(F)cc1)[C@H](O)[SiH3]

- 1: O1-C2-C3-C4 80°; C2-C3-C4-C5 -53°; O1-C2-C11-O12 3°; C2-C11-O12-H21 0°; hydrogen bond O12-H···O1 1.99 Å, 0.0
- 2: O1-C2-C3-C4 -126°; C2-C3-C4-C5 -114°; O1-C2-C11-O12 6°; C2-C11-O12-H21 -4°; hydrogen bond O12-H···O1 1.99 Å, 1.3
- 3: O1-C2-C3-C4 -109°; C2-C3-C4-C5 64°; O1-C2-C11-O12 6°; C2-C11-O12-H21 -3°; hydrogen bond O12-H···O1 1.99 Å, 1.4
- 4: O1-C2-C3-C4 -94°; C2-C3-C4-C5 64°; O1-C2-C11-O12 9°; C2-C11-O12-H21 -5°; hydrogen bond O12-H···O1 2.00 Å, 1.4